Bond dissociation enthalpies of COC(=O)C1(CN)CC1, computed (isolated molecules, 298.15 K, from a machine-learned potential, ±0.02 eV):

bond  radicals formed                             bond dissociation enthalpy (eV)
C-O   methyl radical, [CH3] + NCC1(C([O])=O)CC1   3.792
C-O   methoxy radical, C[O] + NCC1([C]=O)CC1      4.320
C-C   CO[C]=O + NC[C]1CC1                         4.500
C-C   COC(=O)[C]1CC1 + [CH2]N                     4.007
C-N   [CH2]C1(C(=O)OC)CC1 + amino radical, [NH2]  3.659
C-H   [CH2]OC(=O)C1(CN)CC1 + hydrogen atom, [H]   4.319
C-H   COC(=O)C1([CH]N)CC1 + hydrogen atom, [H]    4.035
N-H   COC(=O)C1(C[NH])CC1 + hydrogen atom, [H]    4.393
C-H   COC(=O)C1(CN)[CH]C1 + hydrogen atom, [H]    4.731